Effects of one substituent (calculated, gas phase, 298.15 K, ±0.02 eV)

Bond dissociation enthalpy

substituent: molecule; product; bond dissociation enthalpy (eV)
benzyl: C=Cc1cccc(CCc2ccccc2)c1; C=Cc1cc[c]c(CCc2ccccc2)c1 + [H]; 4.888
amino: C=Cc1cccc(CN)c1; C=Cc1cc[c]c(CN)c1 + [H]; 4.889
ethyl: C=Cc1cccc(CCC)c1; C=Cc1cc[c]c(CCC)c1 + [H]; 4.890
cyclobutyl: C=Cc1cccc(CC2CCC2)c1; C=Cc1cc[c]c(CC2CCC2)c1 + [H]; 4.891
cyanomethyl: C=Cc1cccc(CCC#N)c1; C=Cc1cc[c]c(CCC#N)c1 + [H]; 4.892
hydroxymethyl: C=Cc1cccc(CCO)c1; C=Cc1cc[c]c(CCO)c1 + [H]; 4.896
methoxymethyl: C=Cc1cccc(CCOC)c1; C=Cc1cc[c]c(CCOC)c1 + [H]; 4.897
chloromethyl: C=Cc1cccc(CCCl)c1; C=Cc1cc[c]c(CCCl)c1 + [H]; 4.901
vinyl: C=CCc1cccc(C=C)c1; C=CCc1[c]ccc(C=C)c1 + [H]; 4.902
methylthio: C=Cc1cccc(CSC)c1; C=Cc1cc[c]c(CSC)c1 + [H]; 4.907
carbamoyl: C=Cc1cccc(CC(N)=O)c1; C=Cc1cc[c]c(CC(N)=O)c1 + [H]; 4.909
chloro: C=Cc1cccc(CCl)c1; C=Cc1cc[c]c(CCl)c1 + [H]; 4.921

dimethylamino: CSC(NC(=O)c1ccccc1)N(C)C; CSC([N]C(=O)c1ccccc1)N(C)C + [H]; 4.389
methyl: CSC(C)NC(=O)c1ccccc1; CSC(C)[N]C(=O)c1ccccc1 + [H]; 4.529
vinyl: C=CC(NC(=O)c1ccccc1)SC; C=CC([N]C(=O)c1ccccc1)SC + [H]; 4.531
mercapto: CSC(S)NC(=O)c1ccccc1; CSC(S)[N]C(=O)c1ccccc1 + [H]; 4.535
methylthio: CSC(NC(=O)c1ccccc1)SC; CSC([N]C(=O)c1ccccc1)SC + [H]; 4.537
ethynyl: C#CC(NC(=O)c1ccccc1)SC; C#CC([N]C(=O)c1ccccc1)SC + [H]; 4.556
H: CSCNC(=O)c1ccccc1; CSC[N]C(=O)c1ccccc1 + [H]; 4.583
chloro: CSC(Cl)NC(=O)c1ccccc1; CSC(Cl)[N]C(=O)c1ccccc1 + [H]; 4.585
bromo: CSC(Br)NC(=O)c1ccccc1; CSC(Br)[N]C(=O)c1ccccc1 + [H]; 4.589
fluoro: CSC(F)NC(=O)c1ccccc1; CSC(F)[N]C(=O)c1ccccc1 + [H]; 4.599
carboxy: CSC(NC(=O)c1ccccc1)C(=O)O; CSC([N]C(=O)c1ccccc1)C(=O)O + [H]; 4.637
methoxycarbonyl: COC(=O)C(NC(=O)c1ccccc1)SC; COC(=O)C([N]C(=O)c1ccccc1)SC + [H]; 4.641

Deprotonation enthalpy

substituent: molecule; product; deprotonation enthalpy (eV)
hydroxymethyl: CCC(CCO)OC(C)=O; [CH2-]C(=O)OC(CC)CCO; 15.731
4-(trifluoromethyl)phenyl: CCC(Cc1ccc(C(F)(F)F)cc1)OC(C)=O; [CH2-]C(=O)OC(CC)Cc1ccc(C(F)(F)F)cc1; 15.748
4-pyridyl: CCC(Cc1ccncc1)OC(C)=O; [CH2-]C(=O)OC(CC)Cc1ccncc1; 15.794
propargyl: C#CCCC(CC)OC(C)=O; C#CCCC(CC)OC([CH2-])=O; 15.888
aminomethyl: CCC(CCN)OC(C)=O; [CH2-]C(=O)OC(CC)CCN; 15.915
methoxy: CCC(COC)OC(C)=O; [CH2-]C(=O)OC(CC)COC; 15.979
vinyl: C=CCC(CC)OC(C)=O; C=CCC(CC)OC([CH2-])=O; 16.035
H: CCC(C)OC(C)=O; [CH2-]C(=O)OC(C)CC; 16.130